A distorted molecule, calculated positions (Å) and forces (eV/Å, ±0.009). Atoms in the order of the SMILES, hydrogens last

C1=C[C@@H]2[C@H](C=C1)[C@H]2c1ccco1

Energy above the relaxed shape: 2.707 eV

22
positions, forces
C 0.668 -1.382 2.735 0.032 0.352 1.682
C -0.355 -0.585 2.372 -0.019 -0.038 0.144
C -0.701 -0.369 0.962 -0.770 1.032 -0.022
C 0.036 -1.242 -0.069 -2.749 3.454 -0.278
C 0.883 -1.988 0.669 3.175 -7.707 -12.306
C 1.363 -2.206 1.762 1.905 0.563 8.881
C 0.323 0.236 0.033 -0.272 0.306 0.070
C -0.136 1.118 -1.042 -0.040 -0.002 -0.029
C -1.245 1.147 -1.830 -0.005 -0.030 0.019
C -1.089 2.274 -2.701 -0.003 -0.013 -0.021
C 0.098 2.838 -2.377 -0.010 0.022 -0.009
O 0.694 2.146 -1.366 0.025 -0.039 0.037
H 0.918 -1.493 3.780 -0.127 0.080 0.149
H -0.956 -0.091 3.122 0.008 -0.008 -0.031
H -1.724 -0.094 0.741 0.007 0.117 0.036
H -0.511 -1.531 -0.956 0.368 -0.464 0.141
H 1.432 -2.928 -0.220 -1.400 2.397 2.109
H 2.108 -2.905 2.115 -0.138 -0.034 -0.531
H 1.269 0.511 0.477 0.012 0.002 -0.050
H -2.070 0.456 -1.797 0.001 0.015 0.003
H -1.768 2.611 -3.463 0.003 0.003 0.003
H 0.638 3.690 -2.744 -0.003 -0.006 0.004